**Computed enthalpies of isomers (isolated molecules, 298.15 K, ±0.9 kJ/mol)**

**C10H10N2O2**

isomer: enthalpy above the lowest of these (kJ/mol)
- N#Cc1ccc(C/C(CO)=N/O)cc1: 2
- N#Cc1ccc(C/C(CO)=N\O)cc1: 0

**C10H10S**

- CC#C/C=C/Cc1cccs1: 2
- CC#C/C=C\Cc1cccs1: 0